## Bonds broken and formed (calculated, gas phase, 298.15 K, bond dissociation enthalpies in kJ/mol, ±3 kJ/mol)

COC(=O)c1cccc2c1NCCC([N+](=O)[O-])S2 + chlorine, ClCl -> COC(=O)c1ccc(Cl)c2c1NCCC([N+](=O)[O-])S2 + hydrogen chloride, Cl; broken C-H in COC(=O)c1cccc2c1NCCC([N+](=O)[O-])S2 473.9, Cl-Cl in chlorine, ClCl 242.0; formed C-Cl in COC(=O)c1ccc(Cl)c2c1NCCC([N+](=O)[O-])S2 402.9, H-Cl in hydrogen chloride, Cl 431.1; ΔH 715.9 - 834.0 = -118.1 kJ/mol

CSc1ccc2cc(CO)oc2c1 + hydrogen chloride, Cl -> OCCl + CSc1ccc2ccoc2c1; broken C-C in CSc1ccc2cc(CO)oc2c1 452.3, Cl-H in hydrogen chloride, Cl 431.1; formed C-Cl in OCCl 348.1, C-H in CSc1ccc2ccoc2c1 500.6; ΔH 883.4 - 848.7 = 34.7 kJ/mol